## Calculated bonds broken and formed (gas phase, 298.15 K, bond dissociation enthalpies in kJ/mol, ±2 kJ/mol)

COC(=O)C(O)C(N)=O + hydrogen chloride (Cl) -> NC(=O)C(O)C(=O)OCCl + hydrogen ([H][H]); broken C-H in COC(=O)C(O)C(N)=O 422.1, Cl-H in hydrogen chloride (Cl) 431.1; formed C-Cl in NC(=O)C(O)C(=O)OCCl 348.1, H-H in hydrogen ([H][H]) 435.4; ΔH 853.2 - 783.5 = 69.7 kJ/mol